Geometry, computed (gas phase, Å, at the energy minimum):

**CO[C@@]12NCN[C@@H]1CC[C@@H](N(C)C)[C@@H]2F, C10H20FN3O**

35
CO[C@@]12NCN[C@@H]1CC[C@@H](N(C)C)[C@@H]2F C10H20FN3O
C 2.57 -1.45 -1.49
O 1.25 -1.84 -1.17
C 0.32 -0.77 -0.98
N 0.25 0.07 -2.15
C -0.88 -0.40 -2.98
N -1.36 -1.63 -2.37
C -1.05 -1.49 -0.95
C -2.14 -0.69 -0.25
C -1.67 -0.17 1.10
C -0.49 0.78 0.92
N -0.17 1.48 2.16
C 0.52 0.69 3.15
C 0.49 2.76 1.97
C 0.66 0.01 0.29
F 1.69 0.92 -0.00
H 3.09 -1.05 -0.62
H 3.08 -2.35 -1.83
H 2.57 -0.70 -2.28
H 0.22 1.05 -1.93
H -1.68 0.35 -3.00
H -0.57 -0.59 -4.00
H -0.79 -2.39 -2.73
H -0.94 -2.47 -0.49
H -3.02 -1.32 -0.15
H -2.42 0.16 -0.87
H -2.46 0.37 1.62
H -1.38 -1.01 1.74
H -0.81 1.55 0.21
H 1.57 0.49 2.89
H 0.02 -0.27 3.30
H 0.51 1.22 4.10
H 1.54 2.68 1.66
H -0.05 3.35 1.23
H 0.46 3.31 2.91
H 1.07 -0.70 1.01

Rotational constants (GHz): 0.963, 0.486, 0.402

**CO[C@@]12NCN[C@@H]1CC[C@@H](N(C)C)[C@H]2F, C10H20FN3O**

35
CO[C@@]12NCN[C@@H]1CC[C@@H](N(C)C)[C@H]2F C10H20FN3O
C -3.51 -0.38 0.26
O -2.66 0.30 -0.64
C -1.34 -0.17 -0.68
N -1.27 -1.55 -1.18
C -0.77 -1.46 -2.54
N 0.15 -0.31 -2.50
C -0.61 0.69 -1.74
C 0.27 1.77 -1.13
C 1.31 1.22 -0.15
C 0.85 -0.08 0.54
N 1.54 -0.44 1.78
C 2.95 -0.68 1.54
C 1.38 0.50 2.88
C -0.66 -0.10 0.69
F -1.09 1.06 1.34
H -3.27 -0.14 1.30
H -3.44 -1.46 0.11
H -4.52 -0.05 0.05
H -0.64 -2.10 -0.62
H -0.26 -2.37 -2.83
H -1.62 -1.28 -3.21
H 0.36 0.03 -3.43
H -1.40 1.15 -2.34
H -0.39 2.47 -0.62
H 0.76 2.33 -1.93
H 2.24 1.01 -0.68
H 1.53 1.98 0.60
H 1.08 -0.89 -0.16
H 3.51 0.23 1.29
H 3.07 -1.40 0.72
H 3.40 -1.11 2.43
H 1.87 0.08 3.75
H 1.82 1.48 2.68
H 0.33 0.64 3.11
H -0.96 -0.94 1.32

Rotational constants (GHz): 0.902, 0.510, 0.429

**CO[C@@]12NCN[C@@H]1CC[C@H](N(C)C)[C@@H]2F, C10H20FN3O**

35
CO[C@@]12NCN[C@@H]1CC[C@H](N(C)C)[C@@H]2F C10H20FN3O
C -0.75 2.25 -1.76
O -0.91 0.84 -1.68
C -1.15 0.31 -0.38
N -2.32 0.92 0.21
C -3.42 0.11 -0.32
N -2.96 -1.28 -0.37
C -1.51 -1.19 -0.62
C -0.74 -2.13 0.30
C 0.78 -1.93 0.21
C 1.18 -0.46 -0.04
N 2.55 -0.20 0.41
C 2.71 -0.07 1.84
C 3.13 0.94 -0.27
C 0.11 0.49 0.47
F -0.20 0.23 1.81
H -1.47 2.76 -1.13
H 0.26 2.55 -1.48
H -0.92 2.52 -2.80
H -2.26 0.82 1.22
H -4.31 0.21 0.29
H -3.63 0.45 -1.33
H -3.09 -1.69 0.54
H -1.30 -1.41 -1.66
H -1.06 -1.94 1.32
H -1.00 -3.16 0.06
H 1.24 -2.27 1.14
H 1.21 -2.53 -0.59
H 1.19 -0.30 -1.12
H 3.77 -0.07 2.08
H 2.24 -0.90 2.36
H 2.27 0.86 2.24
H 3.07 0.80 -1.35
H 2.65 1.90 -0.01
H 4.19 1.02 0.01
H 0.45 1.53 0.43

Rotational constants (GHz): 0.997, 0.490, 0.414

**CO[C@@]12NCN[C@@H]1CC[C@H](N(C)C)[C@H]2F, C10H20FN3O**

35
CO[C@@]12NCN[C@@H]1CC[C@H](N(C)C)[C@H]2F C10H20FN3O
C -3.07 0.02 -1.51
O -1.78 -0.14 -2.07
C -0.72 -0.24 -1.14
N -0.86 -1.44 -0.33
C -0.21 -2.46 -1.15
N 0.95 -1.85 -1.79
C 0.56 -0.44 -2.00
C 1.68 0.52 -1.61
C 1.85 0.59 -0.09
C 0.59 1.05 0.66
N 0.43 0.26 1.90
C -0.77 0.62 2.65
C 1.59 0.46 2.76
C -0.65 0.99 -0.23
F -0.63 2.12 -1.04
H -3.22 -0.67 -0.68
H -3.77 -0.21 -2.30
H -3.23 1.05 -1.17
H -0.34 -1.31 0.54
H 0.07 -3.33 -0.55
H -0.92 -2.77 -1.92
H 1.72 -1.88 -1.14
H 0.28 -0.29 -3.04
H 1.46 1.50 -2.01
H 2.61 0.18 -2.07
H 2.70 1.23 0.15
H 2.11 -0.41 0.28
H 0.69 2.12 0.92
H -0.85 1.71 2.80
H -1.67 0.27 2.16
H -0.72 0.15 3.63
H 1.69 1.52 3.06
H 1.47 -0.14 3.66
H 2.50 0.16 2.27
H -1.56 1.06 0.36

Rotational constants (GHz): 0.814, 0.545, 0.488

**CO[C@@]12O[C@@H](OC(=O)[C@@H]3SCC[C@H]4N[C@H]43)S[C@H]1N(C)[C@H](CCO)S2, C14H22N2O5S3**

46
CO[C@@]12O[C@@H](OC(=O)[C@@H]3SCC[C@H]4N[C@H]43)S[C@H]1N(C)[C@H](CCO)S2 C14H22N2O5S3
C -0.43 -1.26 1.82
O -0.13 -1.61 0.48
C -0.98 -1.05 -0.45
O -0.88 0.35 -0.47
C 0.37 0.71 -1.01
O 1.33 0.94 0.00
C 1.38 2.21 0.48
O 0.70 3.12 0.06
C 2.37 2.33 1.61
S 1.50 1.95 3.16
C 0.54 3.47 3.25
C 1.41 4.71 3.43
C 2.58 4.80 2.47
N 3.84 4.09 2.76
C 3.03 3.68 1.61
S 1.03 -0.65 -2.07
C -0.58 -1.45 -1.87
N -0.82 -2.86 -2.07
C 0.09 -3.79 -1.40
C -2.22 -3.02 -1.67
C -3.19 -2.90 -2.84
C -2.95 -3.96 -3.90
O -1.76 -3.74 -4.63
S -2.66 -1.72 -0.37
H -1.43 -1.60 2.09
H -0.34 -0.19 1.98
H 0.30 -1.78 2.44
H 0.23 1.62 -1.58
H 3.11 1.54 1.50
H -0.13 3.34 4.11
H -0.07 3.55 2.35
H 0.78 5.59 3.29
H 1.79 4.75 4.45
H 2.76 5.79 2.07
H 3.66 3.44 3.52
H 3.47 3.93 0.65
H -1.27 -0.92 -2.52
H 1.12 -3.49 -1.60
H -0.07 -4.78 -1.83
H -0.05 -3.83 -0.32
H -2.33 -4.00 -1.21
H -3.11 -1.91 -3.29
H -4.21 -2.99 -2.45
H -2.93 -4.95 -3.43
H -3.77 -3.96 -4.62
H -1.10 -3.46 -3.98

Rotational constants (GHz): 0.568, 0.089, 0.085

**CO[C@@]12OC[C@@H](S(=O)(=O)Nc3cnncn3)[C@@H]1CC[C@@H]2C(=O)O, C12H16N4O6S**

39
CO[C@@]12OC[C@@H](S(=O)(=O)Nc3cnncn3)[C@@H]1CC[C@@H]2C(=O)O C12H16N4O6S
C 4.09 -0.97 0.77
O 2.97 -0.80 -0.09
C 1.77 -0.49 0.55
O 1.90 0.63 1.40
C 1.44 1.78 0.69
C 0.25 1.24 -0.10
S -0.20 2.31 -1.44
O -0.77 3.48 -0.87
O 0.87 2.38 -2.38
N -1.39 1.49 -2.23
C -2.63 1.13 -1.74
C -3.27 1.77 -0.66
N -4.46 1.37 -0.24
N -5.06 0.36 -0.87
C -4.43 -0.20 -1.89
N -3.22 0.13 -2.36
C 0.74 -0.14 -0.54
C -0.29 -1.28 -0.57
C 0.36 -2.41 0.24
C 1.19 -1.70 1.32
C 0.34 -1.21 2.46
O -0.74 -0.68 2.35
O 0.92 -1.43 3.65
H 3.97 -1.84 1.42
H 4.25 -0.09 1.39
H 4.95 -1.13 0.12
H 1.17 2.54 1.42
H 2.21 2.16 0.02
H -0.63 1.15 0.54
H -1.06 0.90 -2.99
H -2.83 2.61 -0.15
H -4.95 -1.01 -2.38
H 1.29 -0.05 -1.48
H -0.53 -1.59 -1.59
H -1.21 -0.96 -0.09
H -0.37 -3.09 0.66
H 1.04 -2.98 -0.39
H 1.98 -2.33 1.72
H 0.33 -1.05 4.32

Rotational constants (GHz): 0.387, 0.190, 0.157